## Computed geometry (gas phase, Å, at the energy minimum)

### NC[C@H]1CC[C@@H]2COCC[C@]12N, C9H18N2O

Rotational constants (GHz): 1.328, 0.861, 0.681

30
NC[C@H]1CC[C@@H]2COCC[C@]12N
C 1.389 -0.395 1.390
O -2.428 -1.585 0.032
H -0.671 -2.137 0.951
C 0.998 -0.139 -0.086
H -1.142 2.386 0.261
H -2.041 -1.762 2.002
C 2.076 0.672 -0.790
H -1.836 0.607 1.588
N -0.236 1.963 0.099
H 0.103 2.333 -0.783
N 1.706 1.001 -2.169
C -1.002 -0.023 1.268
H 1.608 0.153 -2.713
C -0.408 0.514 -0.043
H 2.444 1.535 -2.609
H -0.959 -1.984 -1.353
H 2.267 0.189 1.664
H 1.647 -1.442 1.542
H -2.197 0.798 -1.177
H 2.215 1.608 -0.249
H 0.300 1.017 2.628
C -1.314 0.154 -1.227
H 3.017 0.114 -0.719
C 0.172 0.008 2.243
H 0.911 -1.097 -0.606
C -1.792 -1.286 -1.197
H 0.020 -0.660 3.093
C -1.515 -1.449 1.102
H -2.530 -1.467 -1.976
H -0.802 0.373 -2.166

### NC[C@H]1CC[C@@H]2NCC[C@H]12, C8H16N2

Rotational constants (GHz): 2.488, 0.945, 0.771

26
NC[C@H]1CC[C@@H]2NCC[C@H]12
H 0.392 -1.559 -0.844
C 0.885 0.208 1.451
H -0.270 -2.338 1.315
C 1.331 0.435 -0.916
H -0.797 1.757 -3.033
H -0.786 -0.667 -2.694
C 1.506 1.153 0.428
H -0.738 -1.013 3.301
H -1.110 0.516 0.743
H -1.930 -0.148 -1.453
H 1.353 0.969 -2.878
H -1.961 -2.051 3.073
H 2.544 1.410 0.632
H -1.853 -1.835 0.728
C -0.895 -0.068 -1.788
H -0.835 2.040 -1.296
H 0.938 2.085 0.396
N 1.007 1.359 -2.011
H 0.669 0.693 2.403
C -0.459 1.372 -2.074
C -1.006 -1.522 1.342
C 0.103 -0.514 -0.715
C -0.369 -0.291 0.729
H 2.235 -0.118 -1.170
H 1.554 -0.637 1.645
N -1.508 -1.235 2.684

### NC[C@H]1CC[C@H]2NCO[C@H]3O[C@@H](OC(=O)c4ccccc4)[C@]32SC1, C17H22N2O4S

Rotational constants (GHz): 0.310, 0.195, 0.146

46
NC[C@H]1CC[C@H]2NCO[C@H]3O[C@@H](OC(=O)c4ccccc4)[C@]32SC1
H -0.147 3.099 -0.531
O 1.976 3.629 1.166
H -0.783 0.132 -0.376
S 1.857 1.816 -2.182
H -1.990 -1.361 -1.679
C -1.350 1.351 -2.093
C 0.031 2.120 -0.073
C -0.136 -1.696 3.025
H 1.067 -0.413 -1.994
N -0.074 2.324 1.370
O 2.841 1.418 1.176
O 1.221 -1.897 -0.331
C 2.459 2.598 0.417
H -1.269 2.417 -2.316
H -0.534 -1.291 -4.214
H -0.486 -1.951 -1.892
C 2.103 0.560 0.341
C 1.471 1.750 -0.427
H 3.317 2.986 -0.127
H 0.362 -0.793 3.346
H 0.148 4.372 1.557
H -2.399 1.093 -2.262
C 0.902 -1.452 0.747
H -1.886 -4.943 1.859
O 1.252 -0.224 1.178
C -0.947 -2.403 3.903
C -0.579 -3.339 1.305
H -0.542 1.146 -4.048
H -2.211 -4.116 4.167
C 0.681 3.454 1.801
N -1.355 -1.741 -2.368
H -2.123 -0.617 -3.924
C 0.947 0.358 -2.755
H -1.087 -2.046 4.912
C -0.520 0.565 -3.120
H 2.717 -0.109 -0.258
H 0.842 3.395 2.874
H -1.940 1.394 -0.026
H 0.211 1.489 1.863
H -0.421 -3.686 0.294
C 0.049 -2.166 1.725
C -1.577 -3.570 3.482
C -1.040 1.168 -0.600
C -1.151 -0.797 -3.460
H 1.491 0.014 -3.635
C -1.395 -4.037 2.184

### NC[C@H]1CC[C@H]2NCO[C@@H]3O[C@H](OC(=O)c4ccccc4)[C@@]32SC1, C17H22N2O4S

Rotational constants (GHz): 0.413, 0.130, 0.117

46
NC[C@H]1CC[C@H]2NCO[C@@H]3O[C@H](OC(=O)c4ccccc4)[C@@]32SC1
H 0.296 0.215 1.068
C 0.912 -1.969 -2.692
C -2.358 1.900 4.947
C 0.403 -1.475 -0.181
O 0.416 3.129 -0.351
S -0.354 0.504 -2.454
H 2.089 -3.203 -5.569
C -2.462 1.134 2.668
H 0.947 -0.426 -4.177
H -3.864 -0.422 2.249
O 2.578 2.200 -0.501
H -4.661 -0.566 4.603
C 1.229 -2.233 -1.225
N 1.415 -2.744 -4.973
C 1.831 -2.812 -3.574
C -3.346 0.985 5.295
H 2.004 1.839 1.459
H -1.148 2.686 3.351
H 1.857 -3.833 -3.177
N 2.220 0.055 0.446
H -3.689 0.927 6.319
C 1.004 -0.502 -3.093
C -3.894 0.144 4.331
C 0.334 1.054 -0.887
H 2.849 -2.418 -3.507
C -0.592 2.154 -0.303
C -2.022 1.171 1.252
C 0.794 -0.029 0.129
H 2.299 -2.071 -1.056
H 1.446 2.581 -2.086
C -3.454 0.218 3.017
H 2.785 -0.336 -0.297
H -1.464 2.393 -0.911
C 1.326 2.252 -1.056
H 0.507 -2.009 0.764
H -0.119 -2.289 -2.880
H 3.677 1.430 0.993
H -1.937 2.554 5.697
C -1.912 1.978 3.633
H -0.653 -1.497 -0.450
H 1.956 -0.060 -2.784
C 2.637 1.397 0.687
H 0.537 -3.233 -5.098
O -2.488 0.494 0.368
O -1.007 2.036 1.050
H 1.076 -3.299 -1.044

### NC[C@H]1CC[C@@H]2NCO[C@H]3O[C@H](OC(=O)c4ccccc4)[C@]32SC1, C17H22N2O4S

Rotational constants (GHz): 0.329, 0.149, 0.117

46
NC[C@H]1CC[C@@H]2NCO[C@H]3O[C@H](OC(=O)c4ccccc4)[C@]32SC1
H 3.192 2.171 -2.747
C -0.763 0.459 -1.863
H -5.466 -3.657 1.121
H 3.544 1.194 1.988
C 0.453 0.741 -0.951
H -6.359 0.512 0.700
O -1.475 -1.920 -1.079
H 4.050 -0.794 0.825
H 1.950 2.249 -4.013
N 3.640 -1.074 3.436
C 2.466 -0.272 3.092
S 0.071 0.525 0.795
C 0.310 2.188 -1.490
O 1.386 2.773 -2.098
O -2.007 0.258 -1.214
H 1.110 1.854 2.438
H -0.082 2.914 -0.780
H 1.144 0.266 -3.469
H 1.519 -1.008 -1.548
H 1.552 -0.867 2.968
O -0.734 1.753 -2.407
H 3.234 1.340 -0.624
H -3.258 -3.282 0.032
C 2.159 1.936 -2.993
N 1.922 0.530 -2.884
C -5.182 -2.668 0.791
H -0.641 -0.330 -2.605
H 3.531 -1.464 4.362
C -3.950 -2.467 0.185
H 2.365 -1.253 0.650
C -6.049 -1.595 0.976
H 1.737 2.222 0.845
H 3.798 -0.142 -1.359
C 1.718 0.066 -1.507
H -4.158 0.872 -0.382
C 3.015 0.274 -0.725
C -2.259 -1.025 -0.877
H 3.725 -1.861 2.806
C 3.049 -0.400 0.649
C 1.483 1.403 1.517
C 2.696 0.524 1.814
C -5.684 -0.320 0.555
C -4.452 -0.112 -0.053
C -3.586 -1.189 -0.238
H 2.291 0.425 3.913
H -7.008 -1.752 1.449

### NC[C@H]1CC[C@H]2O[C@H](O)N[C@]12Br, C7H13BrN2O2

Rotational constants (GHz): 0.885, 0.596, 0.572

25
NC[C@H]1CC[C@H]2O[C@H](O)N[C@]12Br
C -0.042 -0.042 -0.443
Br -1.910 -0.009 -1.264
C -0.656 -1.988 0.806
C -0.155 0.494 0.969
H -1.866 1.760 0.817
C 0.355 -1.470 -0.190
H -1.585 -2.270 0.319
H 0.754 3.051 0.709
H 0.733 1.156 -1.923
H 2.904 -0.907 -1.967
O 2.325 -1.053 -2.721
H -0.848 2.078 2.220
H -1.904 -0.497 1.824
C -0.833 1.833 1.152
O 0.572 -1.992 -1.481
H 0.879 0.585 1.319
H -0.285 -2.835 1.378
H -0.414 -0.847 2.685
C -0.844 -0.708 1.695
H -0.682 3.695 0.310
N -0.156 2.832 0.324
H 1.318 -1.407 0.336
H 0.407 -0.859 -3.173
C 1.028 -0.896 -2.280
N 0.903 0.296 -1.422